**Computed proton affinities (gas phase, 298.15 K, ±1.9 kJ/mol)**

O=C(Br)CC(F)F

ion formed: atom | proton affinity (kJ/mol)
[OH+]=C(Br)CC(F)F: O | 732

CC(=N)OCC(C)=O

CC(=[NH2+])OCC(C)=O: N | 943
CC(=N)[OH+]CC(C)=O: O | 793

CS(=O)(=O)c1nnns1

CS(=O)(=O)c1[nH+]nns1: N | 800
CS(=O)(=O)c1n[nH+]ns1: N | 796
CS(=O)(=O)c1nn[nH+]s1: N | 761
CS(=O)(=[OH+])c1nnns1: O | 744

NC1=NOCC1

NC1=[NH+]OCC1: N | 916
NC1=N[OH+]CC1: O | 823

CP(C)c1nnc[nH]1

CP(C)c1[nH]cn[nH+]1: N | 945
CP(C)c1n[nH+]c[nH]1: N | 936
C[PH+](C)c1nnc[nH]1: P | 905

C[SiH2]S(C)=O

C[SiH2]S(C)=[OH+]: O | 920

CSC1CC(N)CO1

CSC1CC([NH3+])CO1: N | 935
CSC1CC(N)C[OH+]1: O | 859
C[SH+]C1CC(N)CO1: S | 856